Calculated bond lengths and angles (isolated molecules, atoms numbered as in the SMILES, hydrogens last)

C#Cc1cccc(S(=O)(=O)NCN)c1

bond	length (Å)
C1#C2	1.207
C2-C3	1.430
C3:C4	1.400
C4:C5	1.388
C5:C6	1.391
C6:C7	1.391
C7-S8	1.768
S8=O9	1.425
S8=O10	1.425
S8-N11	1.633
N11-C12	1.475
C12-N13	1.435
C7:C14	1.390
C14:C3	1.397

angle	value (degrees)
C1-C2-C3	179.8
C2-C3-C4	120.4
C2-C3-C14	120.1
C4-C3-C14	119.4
C3-C4-C5	120.4
C4-C5-C6	120.3
C5-C6-C7	119.0
C6-C7-S8	119.6
C6-C7-C14	121.4
S8-C7-C14	118.9
C7-S8-O9	107.6
C7-S8-O10	107.1
C7-S8-N11	106.0
O9-S8-O10	122.5

C#Cc1cccc(S(=O)(=O)NCO)c1

bond	length (Å)
C1#C2	1.206
C2-C3	1.430
C3:C4	1.397
C4:C5	1.391
C5:C6	1.387
C6:C7	1.393
C7-S8	1.761
S8=O9	1.434
S8=O10	1.426
S8-N11	1.639
N11-C12	1.455
C12-O13	1.398
C7:C14	1.386
C14:C3	1.400

angle	value (degrees)
C1-C2-C3	179.8
C2-C3-C4	120.5
C2-C3-C14	120.0
C4-C3-C14	119.4
C3-C4-C5	120.5
C4-C5-C6	120.3
C5-C6-C7	118.9
C6-C7-S8	118.9
C6-C7-C14	121.7
S8-C7-C14	119.4
C7-S8-O9	106.8
C7-S8-O10	108.9
C7-S8-N11	103.1
O9-S8-O10	121.4

C=CCNS(=O)(=O)c1cccc(Br)c1

bond	length (Å)
C1=C2	1.331
C2-C3	1.495
C3-N4	1.465
N4-S5	1.632
S5=O6	1.425
S5=O7	1.425
S5-C8	1.769
C8:C9	1.390
C9:C10	1.391
C10:C11	1.390
C11:C12	1.391
C12-Br13	1.886
C12:C14	1.386
C14:C8	1.392

angle	value (degrees)
C1-C2-C3	123.2
C2-C3-N4	109.2
C3-N4-S5	119.3
N4-S5-O6	106.8
N4-S5-O7	106.0
N4-S5-C8	105.8
O6-S5-O7	122.7
O6-S5-C8	106.9
O7-S5-C8	107.6
S5-C8-C9	119.7
S5-C8-C14	118.7
C9-C8-C14	121.6
C8-C9-C10	119.0
C9-C10-C11	120.5

C=CCNS(=O)(=O)c1cccc(C#N)c1

bond	length (Å)
C1=C2	1.331
C2-C3	1.495
C3-N4	1.465
N4-S5	1.628
S5=O6	1.424
S5=O7	1.424
S5-C8	1.770
C8:C9	1.392
C9:C10	1.390
C10:C11	1.389
C11:C12	1.396
C12-C13	1.435
C13#N14	1.158
C12:C15	1.396
C15:C8	1.389

angle	value (degrees)
C1-C2-C3	123.2
C2-C3-N4	109.2
C3-N4-S5	119.8
N4-S5-O6	106.9
N4-S5-O7	106.1
N4-S5-C8	105.9
O6-S5-O7	122.8
O6-S5-C8	106.8
O7-S5-C8	107.2
S5-C8-C9	119.4
S5-C8-C15	119.4
C9-C8-C15	121.2
C8-C9-C10	119.4
C9-C10-C11	120.2

C=CCNS(=O)(=O)c1cccc(C(=O)O)c1

bond	length (Å)
C1=C2	1.331
C2-C3	1.495
C3-N4	1.465
N4-S5	1.632
S5=O6	1.425
S5=O7	1.424
S5-C8	1.768
C8:C9	1.391
C9:C10	1.392
C10:C11	1.387
C11:C12	1.395
C12-C13	1.486
C13=O14	1.204
C13-O15	1.346
C12:C16	1.391
C16:C8	1.391

angle	value (degrees)
C1-C2-C3	123.2
C2-C3-N4	109.3
C3-N4-S5	119.2
N4-S5-O6	106.8
N4-S5-O7	105.9
N4-S5-C8	105.9
O6-S5-O7	122.6
O6-S5-C8	106.9
O7-S5-C8	107.6
S5-C8-C9	119.7
S5-C8-C16	119.0
C9-C8-C16	121.2
C8-C9-C10	119.4
C9-C10-C11	120.1

C=CCNS(=O)(=O)c1cccc(C(C)(C)C)c1

bond	length (Å)
C1=C2	1.331
C2-C3	1.494
C3-N4	1.465
N4-S5	1.636
S5=O6	1.426
S5=O7	1.426
S5-C8	1.765
C8:C9	1.387
C9:C10	1.392
C10:C11	1.387
C11:C12	1.402
C12-C13	1.524
C13-C14	1.526
C13-C15	1.533
C13-C16	1.533
C12:C17	1.392
C17:C8	1.395

angle	value (degrees)
C1-C2-C3	123.2
C2-C3-N4	109.2
C3-N4-S5	118.7
N4-S5-O6	105.7
N4-S5-O7	106.6
N4-S5-C8	105.8
O6-S5-O7	122.3
O6-S5-C8	108.0
O7-S5-C8	107.3
S5-C8-C9	119.6
S5-C8-C17	118.8
C9-C8-C17	121.6
C8-C9-C10	118.3
C9-C10-C11	120.3